## Computed bond strengths of NCCNS(=O)(=O)CC(F)(F)F (isolated molecules, 298.15 K, machine-learned potential, ±2 kJ/mol)

bond: radicals formed; bond dissociation enthalpy (kJ/mol)
C-S: NCCN[S](=O)=O + [CH2]C(F)(F)F; 294.5
N-S: [NH]CCN + O=[S](=O)CC(F)(F)F; 326.3
C-C: [CH2]N + [CH2]NS(=O)(=O)CC(F)(F)F; 336.4
C-N: amino radical, [NH2] + [CH2]CNS(=O)(=O)CC(F)(F)F; 370.5
C-H: N[CH]CNS(=O)(=O)CC(F)(F)F + hydrogen atom, [H]; 390.4
C-N: [CH2]CN + [NH]S(=O)(=O)CC(F)(F)F; 391.5
C-H: NC[CH]NS(=O)(=O)CC(F)(F)F + hydrogen atom, [H]; 392.7
C-C: [CH2]S(=O)(=O)NCCN + F[C](F)F; 405.6
N-H: [NH]CCNS(=O)(=O)CC(F)(F)F + hydrogen atom, [H]; 419.7
C-H: NCCNS(=O)(=O)[CH]C(F)(F)F + hydrogen atom, [H]; 432.9
N-H: NCC[N]S(=O)(=O)CC(F)(F)F + hydrogen atom, [H]; 435.5
C-F: NCCNS(=O)(=O)C[C](F)F + fluorine atom, [F]; 522.7